Computed conformers (gas phase, atoms numbered as in the SMILES, hydrogens last, from a machine-learned potential, ±0.1 kcal/mol)

N#CNC[C@H]1CC[C@H]2CCCC[C@]2(Sc2cccnc2)C1

conformer	shape	relative energy (kcal/mol)
1	C2-N3-C4-C5 -54°; N3-C4-C5-C6 -179°; C12-C13-S14-C15 -63°; C13-S14-C15-C16 -97°	0.00
2	C2-N3-C4-C5 -168°; N3-C4-C5-C6 179°; C12-C13-S14-C15 -65°; C13-S14-C15-C16 -98°	0.63
3	C2-N3-C4-C5 -85°; N3-C4-C5-C6 66°; C12-C13-S14-C15 -63°; C13-S14-C15-C16 -98°	0.76
4	C2-N3-C4-C5 -168°; N3-C4-C5-C6 66°; C12-C13-S14-C15 -65°; C13-S14-C15-C16 -98°	0.77
5	C2-N3-C4-C5 -168°; N3-C4-C5-C6 66°; C12-C13-S14-C15 -62°; C13-S14-C15-C16 86°	0.86

N#CNC[C@H]1CC[C@H]2CCCC[C@@]2(Sc2cccnc2)C1

conformer	shape	relative energy (kcal/mol)
1	C2-N3-C4-C5 -63°; N3-C4-C5-C6 176°; C12-C13-S14-C15 70°; C13-S14-C15-C16 103°	0.00
2	C2-N3-C4-C5 -79°; N3-C4-C5-C6 174°; C12-C13-S14-C15 -173°; C13-S14-C15-C16 -90°	0.87
3	C2-N3-C4-C5 168°; N3-C4-C5-C6 -177°; C12-C13-S14-C15 180°; C13-S14-C15-C16 -97°; C4 on C5 axial; C9 on C8 equatorial; C12 on C13 axial; S14 on C13 equatorial; C7 on C8 axial; S14 on C13 axial; C21 on C13 equatorial	1.23
4	C2-N3-C4-C5 80°; N3-C4-C5-C6 163°; C12-C13-S14-C15 168°; C13-S14-C15-C16 -96°	1.65
5	C2-N3-C4-C5 -169°; N3-C4-C5-C6 63°; C12-C13-S14-C15 64°; C13-S14-C15-C16 89°	2.08

N#CNCc1ncc(C=O)c2[nH]nnc12

conformer	shape	relative energy (kcal/mol)
1	C2-N3-C4-C5 -164°; N3-C4-C5-N6 18°; C7-C8-C9-O10 -180°	0.00
2	C2-N3-C4-C5 -77°; N3-C4-C5-N6 -29°; C7-C8-C9-O10 -180°	0.36
3	C2-N3-C4-C5 -78°; N3-C4-C5-N6 -25°; C7-C8-C9-O10 -180°	0.37
4	C2-N3-C4-C5 170°; N3-C4-C5-N6 -144°; C7-C8-C9-O10 -180°; hydrogen bond N3-H···N14 2.18 Å	0.59

N#CNCn1nnc(C(F)(F)F)c1OC(F)(F)F

conformer	shape	relative energy (kcal/mol)
1	C2-N3-C4-N5 -68°; N3-C4-N5-N6 -73°; N7-C8-C9-F10 164°; C8-C13-O14-C15 -87°; C13-O14-C15-F16 58°	0.00
2	C2-N3-C4-N5 -73°; N3-C4-N5-N6 87°; N7-C8-C9-F10 -82°; C8-C13-O14-C15 -84°; C13-O14-C15-F16 175°	1.41
3	C2-N3-C4-N5 -144°; N3-C4-N5-N6 -85°; N7-C8-C9-F10 -78°; C8-C13-O14-C15 -86°; C13-O14-C15-F16 177°	1.83

N#CNNc1nnon1

conformer	shape	relative energy (kcal/mol)
1	C2-N3-N4-C5 -53°; N3-N4-C5-N6 159°	0.00
2	C2-N3-N4-C5 -94°; N3-N4-C5-N6 -169°	0.32

11
N#CNNc1nnon1 conformer 1, 0.00 kcal/mol
N 1.6130 -2.4101 0.1927
C 0.5373 -2.0005 0.0559
N -0.7153 -1.5491 -0.1958
N -0.8190 -0.2623 -0.7400
C -0.1758 0.7604 -0.0815
N 0.1472 1.9341 -0.7237
N 0.6591 2.6847 0.1471
O 0.6775 2.0183 1.3482
N 0.1325 0.7737 1.1790
H -1.3702 -1.6907 0.5570
H -0.6862 -0.2585 -1.7389

11
N#CNNc1nnon1 conformer 2, 0.32 kcal/mol
N -2.4186 0.0176 2.2742
C -2.0128 0.0283 1.1893
N -1.6112 0.0159 -0.1053
N -0.4925 -0.7952 -0.3390
C 0.7278 -0.1710 -0.3034
N 1.8735 -0.8016 -0.7369
N 2.8174 0.0061 -0.5405
O 2.3097 1.1553 0.0161
N 0.9521 1.0240 0.1520
H -1.5196 0.9470 -0.4943
H -0.6258 -1.4265 -1.1123

N#CNS(=O)(=O)C1CC1

conformer	shape	relative energy (kcal/mol)
1	C2-N3-S4-O5 166°; N3-S4-C7-C8 149°	0.00
2	C2-N3-S4-O5 -177°; N3-S4-C7-C8 -80°	0.59
3	C2-N3-S4-O5 153°; N3-S4-C7-C8 34°	2.88

15
N#CNS(=O)(=O)C1CC1 conformer 1, 0.00 kcal/mol
N -2.5237 2.0178 -0.7184
C -1.9959 1.5085 0.1790
N -1.3811 0.8653 1.1844
S 0.2667 0.5303 1.1194
O 0.5690 0.1740 2.4624
O 0.9266 1.5975 0.4509
C 0.3021 -0.8661 0.0910
C 1.5273 -1.0491 -0.7666
C 0.2337 -0.6545 -1.3991
H -1.7356 0.9849 2.1217
H -0.1733 -1.7246 0.5397
H 1.8741 -2.0644 -0.8728
H 2.2906 -0.2905 -0.6943
H 0.1443 0.3635 -1.7452
H -0.3249 -1.3925 -1.9521

15
N#CNS(=O)(=O)C1CC1 conformer 2, 0.59 kcal/mol
N 0.6562 -3.5373 0.1540
C 0.9476 -2.5231 -0.3257
N 1.2909 -1.3355 -0.8547
S 1.2418 0.0461 0.1021
O 1.5907 1.0884 -0.8013
O 1.9932 -0.2542 1.2653
C -0.4350 0.2048 0.5412
C -1.3860 0.8124 -0.4505
C -0.9512 1.6043 0.7418
H 1.0713 -1.1822 -1.8281
H -0.7648 -0.5843 1.2010
H -2.3822 0.4001 -0.4682
H -0.9762 1.1092 -1.4040
H -0.2559 2.4105 0.5676
H -1.6404 1.7408 1.5595

15
N#CNS(=O)(=O)C1CC1 conformer 3, 2.88 kcal/mol
N -0.3784 -2.7380 -1.8456
C -0.7693 -1.7174 -1.4598
N -1.1958 -0.5482 -0.9536
S -0.2847 0.8600 -1.1035
O -1.2625 1.8929 -1.0610
O 0.6020 0.7003 -2.1997
C 0.6495 0.8731 0.3700
C 1.1264 -0.4009 1.0019
C 0.0610 0.4193 1.6698
H -2.1908 -0.3807 -0.9268
H 1.3103 1.7286 0.3575
H 2.1258 -0.3828 1.4061
H 0.8327 -1.3365 0.5518
H -0.9449 0.0302 1.6520
H 0.3186 1.0002 2.5409